# Enthalpies of homolysis, computed (gas phase, 298.15 K, some bonds left out, machine-learned potential, ±3 kJ/mol)

## CC(=O)NC(=NC1CCOC1)c1nc([N+](=O)[O-])nc2snnc12

| bond | radicals formed | enthalpy of homolysis (kJ/mol) |
| --- | --- | --- |
| N-H | CC(=O)[N]C(=NC1CCOC1)c1nc([N+](=O)[O-])nc2snnc12 + hydrogen atom, [H] | 440.5 |
| C-C | CC(=O)N[C]=NC1CCOC1 + O=[N+]([O-])c1n[c]c2nnsc2n1 | 418.7 |
| C-H | CC(=O)NC(=NC1[CH]COC1)c1nc([N+](=O)[O-])nc2snnc12 + hydrogen atom, [H] | 414.2 |
| C-H | [CH2]C(=O)NC(=NC1CCOC1)c1nc([N+](=O)[O-])nc2snnc12 + hydrogen atom, [H] | 412.7 |
| C-H | CC(=O)NC(=NC1C[CH]OC1)c1nc([N+](=O)[O-])nc2snnc12 + hydrogen atom, [H] | 396.7 |
| C-H | CC(=O)NC(=NC1[CH]OCC1)c1nc([N+](=O)[O-])nc2snnc12 + hydrogen atom, [H] | 391.7 |
| C-N | CC([NH])=O + O=[N+]([O-])c1nc([C]=NC2CCOC2)c2nnsc2n1 | 383.9 |
| C-C | methyl radical, [CH3] + O=[C]NC(=NC1CCOC1)c1nc([N+](=O)[O-])nc2snnc12 | 381.6 |
| C-N | acetyl radical, C[C]=O + [NH]C(=NC1CCOC1)c1nc([N+](=O)[O-])nc2snnc12 | 369.7 |
| C-N | CC(=O)NC(=[N])c1nc([N+](=O)[O-])nc2snnc12 + [CH]1CCOC1 | 342.8 |
| C-H | CC(=O)NC(=N[C]1CCOC1)c1nc([N+](=O)[O-])nc2snnc12 + hydrogen atom, [H] | 302.4 |

## CC(=O)NC(C(N)=O)(c1ccc(C=O)c(C(C)=O)c1)S(N)(=O)=O

| bond | radicals formed | enthalpy of homolysis (kJ/mol) |
| --- | --- | --- |
| C-H | CC(=O)NC(C(N)=O)(c1c[c]c(C=O)c(C(C)=O)c1)S(N)(=O)=O + hydrogen atom, [H] | 481.5 |
| N-H | CC(=O)NC(C([NH])=O)(c1ccc(C=O)c(C(C)=O)c1)S(N)(=O)=O + hydrogen atom, [H] | 479.6 |
| C-H | CC(=O)NC(C(N)=O)(c1[c]cc(C=O)c(C(C)=O)c1)S(N)(=O)=O + hydrogen atom, [H] | 472.5 |
| C-H | CC(=O)NC(C(N)=O)(c1[c]c(C(C)=O)c(C=O)cc1)S(N)(=O)=O + hydrogen atom, [H] | 462.9 |
| N-H | CC(=O)[N]C(C(N)=O)(c1ccc(C=O)c(C(C)=O)c1)S(N)(=O)=O + hydrogen atom, [H] | 462.3 |
| N-H | CC(=O)NC(C(N)=O)(c1ccc(C=O)c(C(C)=O)c1)S([NH])(=O)=O + hydrogen atom, [H] | 449.7 |
| C-N | CC(=O)NC([C]=O)(c1ccc(C=O)c(C(C)=O)c1)S(N)(=O)=O + amino radical, [NH2] | 434.7 |
| C-H | [CH2]C(=O)NC(C(N)=O)(c1ccc(C=O)c(C(C)=O)c1)S(N)(=O)=O + hydrogen atom, [H] | 412.5 |
| C-N | acetyl radical, C[C]=O + CC(=O)c1cc(C([NH])(C(N)=O)S(N)(=O)=O)ccc1C=O | 404.6 |
| C-C | CC(=O)NC(C(N)=O)(c1cc[c]c(C(C)=O)c1)S(N)(=O)=O + formyl radical, [CH]=O | 404.5 |
| C-H | [CH2]C(=O)c1cc(C(NC(C)=O)(C(N)=O)S(N)(=O)=O)ccc1C=O + hydrogen atom, [H] | 400.7 |
| C-C | CC(=O)NC(C(N)=O)(c1c[c]c(C=O)cc1)S(N)(=O)=O + acetyl radical, C[C]=O | 394.8 |
| C-H | CC(=O)NC(C(N)=O)(c1ccc([C]=O)c(C(C)=O)c1)S(N)(=O)=O + hydrogen atom, [H] | 390.4 |
| C-C | methyl radical, [CH3] + CC(=O)c1cc(C(N[C]=O)(C(N)=O)S(N)(=O)=O)ccc1C=O | 384.9 |
| C-C | CC(=O)N[C](C(N)=O)S(N)(=O)=O + CC(=O)c1c[c]ccc1C=O | 371.4 |
| C-N | CC([NH])=O + CC(=O)c1cc([C](C(N)=O)S(N)(=O)=O)ccc1C=O | 361.6 |
| C-C | CC(=O)NC(C(N)=O)(c1ccc(C=O)c([C]=O)c1)S(N)(=O)=O + methyl radical, [CH3] | 355.0 |
| C-C | CC(=O)N[C](c1ccc(C=O)c(C(C)=O)c1)S(N)(=O)=O + N[C]=O | 311.4 |
| C-S | CC(=O)N[C](C(N)=O)c1ccc(C=O)c(C(C)=O)c1 + N[S](=O)=O | 242.3 |

## CC(=O)NC(C)c1conn1

| bond | radicals formed | enthalpy of homolysis (kJ/mol) |
| --- | --- | --- |
| N-H | CC(=O)[N]C(C)c1conn1 + hydrogen atom, [H] | 458.1 |
| C-C | C[CH]NC(C)=O + [c]1conn1 | 450.1 |
| C-H | [CH2]C(NC(C)=O)c1conn1 + hydrogen atom, [H] | 430.8 |
| C-H | [CH2]C(=O)NC(C)c1conn1 + hydrogen atom, [H] | 412.1 |
| C-N | acetyl radical, C[C]=O + CC([NH])c1conn1 | 406.0 |
| C-C | methyl radical, [CH3] + CC(N[C]=O)c1conn1 | 374.5 |
| C-N | CC([NH])=O + C[CH]c1conn1 | 360.9 |
| C-H | C[C](NC(C)=O)c1conn1 + hydrogen atom, [H] | 357.4 |
| C-C | CC(=O)N[CH]c1conn1 + methyl radical, [CH3] | 314.5 |

## CC(=O)NC(F)(F)n1nc(C(F)=NO)c2c(C(=O)O)cccc21

| bond | radicals formed | enthalpy of homolysis (kJ/mol) |
| --- | --- | --- |
| C-C | CC(=O)NC(F)(F)n1n[c]c2c(C(=O)O)cccc21 + ON=[C]F | 492.4 |
| C-F | CC(=O)NC(F)(F)n1nc([C]=NO)c2c(C(=O)O)cccc21 + fluorine atom, [F] | 485.8 |
| C-F | CC(=O)N[C](F)n1nc(C(F)=NO)c2c(C(=O)O)cccc21 + fluorine atom, [F] | 485.5 |
| C-H | CC(=O)NC(F)(F)n1nc(C(F)=NO)c2c(C(=O)O)cc[c]c21 + hydrogen atom, [H] | 483.7 |
| C-H | CC(=O)NC(F)(F)n1nc(C(F)=NO)c2c(C(=O)O)[c]ccc21 + hydrogen atom, [H] | 479.9 |
| N-H | CC(=O)[N]C(F)(F)n1nc(C(F)=NO)c2c(C(=O)O)cccc21 + hydrogen atom, [H] | 476.8 |
| C-H | CC(=O)NC(F)(F)n1nc(C(F)=NO)c2c(C(=O)O)c[c]cc21 + hydrogen atom, [H] | 475.8 |
| O-H | CC(=O)NC(F)(F)n1nc(C(F)=NO)c2c(C([O])=O)cccc21 + hydrogen atom, [H] | 457.8 |
| C-O | CC(=O)NC(F)(F)n1nc(C(F)=NO)c2c([C]=O)cccc21 + hydroxyl radical, [OH] | 446.7 |
| C-N | CC([NH])=O + O=C(O)c1cccc2c1c(C(F)=NO)nn2[C](F)F | 431.6 |
| C-C | CC(=O)NC(F)(F)n1nc(C(F)=NO)c2[c]cccc21 + O=[C]O | 429.4 |
| C-H | [CH2]C(=O)NC(F)(F)n1nc(C(F)=NO)c2c(C(=O)O)cccc21 + hydrogen atom, [H] | 414.6 |
| C-N | acetyl radical, C[C]=O + [NH]C(F)(F)n1nc(C(F)=NO)c2c(C(=O)O)cccc21 | 401.5 |
| C-C | methyl radical, [CH3] + O=[C]NC(F)(F)n1nc(C(F)=NO)c2c(C(=O)O)cccc21 | 374.1 |
| O-H | CC(=O)NC(F)(F)n1nc(C(F)=N[O])c2c(C(=O)O)cccc21 + hydrogen atom, [H] | 370.1 |
| C-N | CC(=O)N[C](F)F + O=C(O)c1cccc2c1C(C(F)=NO)=N[N]2 | 365.0 |
| N-O | CC(=O)NC(F)(F)n1nc(C(=[N])F)c2c(C(=O)O)cccc21 + hydroxyl radical, [OH] | 271.3 |

## CC(=O)NC(N)ON=Cc1cc(F)cn1P(C)C

| bond | radicals formed | enthalpy of homolysis (kJ/mol) |
| --- | --- | --- |
| C-F | CC(=O)NC(N)ON=Cc1c[c]cn1P(C)C + fluorine atom, [F] | 533.5 |
| C-H | CC(=O)NC(N)ON=Cc1[c]c(F)cn1P(C)C + hydrogen atom, [H] | 505.5 |
| C-H | CC(=O)NC(N)ON=Cc1cc(F)[c]n1P(C)C + hydrogen atom, [H] | 501.8 |
| C-C | [CH]=NOC(N)NC(C)=O + CP(C)n1[c]cc(F)c1 | 501.7 |
| N-H | CC(=O)[N]C(N)ON=Cc1cc(F)cn1P(C)C + hydrogen atom, [H] | 451.5 |
| C-H | CC(=O)NC(N)ON=[C]c1cc(F)cn1P(C)C + hydrogen atom, [H] | 432.1 |
| N-H | CC(=O)NC([NH])ON=Cc1cc(F)cn1P(C)C + hydrogen atom, [H] | 432.1 |
| C-H | [CH2]C(=O)NC(N)ON=Cc1cc(F)cn1P(C)C + hydrogen atom, [H] | 414.2 |
| C-H | [CH2]P(C)n1cc(F)cc1C=NOC(N)NC(C)=O + hydrogen atom, [H] | 411.3 |
| C-N | CC([NH])=O + CP(C)n1cc(F)cc1C=NO[CH]N | 407.0 |
| C-N | acetyl radical, C[C]=O + CP(C)n1cc(F)cc1C=NOC([NH])N | 406.9 |
| C-H | CC(=O)N[C](N)ON=Cc1cc(F)cn1P(C)C + hydrogen atom, [H] | 402.5 |
| C-C | methyl radical, [CH3] + CP(C)n1cc(F)cc1C=NOC(N)N[C]=O | 368.7 |
| C-P | C[P]n1cc(F)cc1C=NOC(N)NC(C)=O + methyl radical, [CH3] | 306.2 |
| C-O | CC(=O)N[CH]N + CP(C)n1cc(F)cc1C=N[O] | 270.1 |
| N-P | CC(=O)NC(N)ON=CC1=CC(F)=C[N]1 + C[P]C | 269.4 |

## CC(=O)NC(N)c1ccccc1S

| bond | radicals formed | enthalpy of homolysis (kJ/mol) |
| --- | --- | --- |
| C-H | CC(=O)NC(N)c1c[c]ccc1S + hydrogen atom, [H] | 474.5 |
| C-H | CC(=O)NC(N)c1ccc[c]c1S + hydrogen atom, [H] | 474.2 |
| C-H | CC(=O)NC(N)c1cc[c]cc1S + hydrogen atom, [H] | 472.3 |
| C-H | CC(=O)NC(N)c1[c]cccc1S + hydrogen atom, [H] | 471.0 |
| N-H | CC(=O)[N]C(N)c1ccccc1S + hydrogen atom, [H] | 455.5 |
| N-H | CC(=O)NC([NH])c1ccccc1S + hydrogen atom, [H] | 426.7 |
| C-C | CC(=O)N[CH]N + Sc1[c]cccc1 | 413.9 |
| C-H | [CH2]C(=O)NC(N)c1ccccc1S + hydrogen atom, [H] | 411.7 |
| C-N | acetyl radical, C[C]=O + [NH]C(N)c1ccccc1S | 407.6 |
| C-S | CC(=O)NC(N)c1[c]cccc1 + sulfanyl radical, [SH] | 377.9 |
| C-C | methyl radical, [CH3] + NC(N[C]=O)c1ccccc1S | 374.7 |
| C-H | CC(=O)N[C](N)c1ccccc1S + hydrogen atom, [H] | 350.8 |
| S-H | CC(=O)NC(N)c1ccccc1[S] + hydrogen atom, [H] | 344.6 |
| C-N | CC([NH])=O + N[CH]c1ccccc1S | 342.8 |
| C-N | CC(=O)N[CH]c1ccccc1S + amino radical, [NH2] | 311.3 |